Acidities, computed (gas phase, 298.15 K, ±2 kJ/mol):

CN(C)c1cccc2cc(C(=O)O)[nH]c12:

ion formed: atom | deprotonation enthalpy (kJ/mol)
- CN(C)c1cccc2cc(C(=O)O)[n-]c12: N | 1398
- CN(C)c1cccc2cc(C(=O)[O-])[nH]c12: O | 1402

CN(C)c1cccc2cc(C(C)(C)C)[nH]c12:

- CN(C)c1cccc2cc(C(C)(C)C)[n-]c12: N | 1454

CN(C)c1cccc2cc(C3CC3)[nH]c12:

- CN(C)c1cccc2cc(C3CC3)[n-]c12: N | 1459

CN(C)c1cccc2cc(C=O)[nH]c12:

- CN(C)c1cccc2cc(C=O)[n-]c12: N | 1427

CN(C)c1cccc2cc(CN)[nH]c12:

- CN(C)c1cccc2cc(CN)[n-]c12: N | 1452

CN(C)c1cccc2cc(F)[nH]c12:

- CN(C)c1cccc2cc(F)[n-]c12: N | 1419

CN(C)c1cccc2cc(N)[nH]c12:

- CN(C)c1cccc2cc(N)[n-]c12: N | 1453
- CN(C)c1cccc2cc([NH-])[nH]c12: N | 1489

CN(C)c1cccc2cc(O)[nH]c12:

- CN(C)c1cccc2cc([O-])[nH]c12: O | 1406
- CN(C)c1cccc2cc(O)[n-]c12: N | 1432